# Reaction thermochemistry (computed, isolated molecules, 298.15 K, machine-learned potential, ±3 kJ/mol)

{"reaction": "C1CSc2nnsc2C1 + ClCl -> ClC1CCSc2nnsc21 + Cl", "type": "chlorination of a saturated carbon", "heat_of_reaction_kj_per_mol": -121}
{"reaction": "C1CSc2nnsc2C1 + ClCl -> ClC1CCc2snnc2S1 + Cl", "type": "chlorination of a saturated carbon", "heat_of_reaction_kj_per_mol": -120}
{"reaction": "C1CSc2nnsc2C1 + OO -> O=S1CCCc2snnc21 + O", "type": "oxidation of the sulfur atom with hydrogen peroxide", "heat_of_reaction_kj_per_mol": -198}
{"reaction": "C=CCCC(C=C)B(O)O + O -> C=CC(CCCCO)B(O)O", "type": "addition of water to the C=C bond", "heat_of_reaction_kj_per_mol": -29}
{"reaction": "C=CCCC(C=C)B(O)O + ClCl -> C=CC(Cl)CC(C=C)B(O)O + Cl", "type": "chlorination of a saturated carbon", "heat_of_reaction_kj_per_mol": -132}
{"reaction": "C=CCCC(C=C)B(O)O + [H][H] -> C=CC(CCCC)B(O)O", "type": "hydrogenation of the C=C bond", "heat_of_reaction_kj_per_mol": -123}
{"reaction": "C=CCCC(C=C)B(O)O + C -> C=CC + C=CCCCB(O)O", "type": "exchange of groups with methane", "heat_of_reaction_kj_per_mol": 16}
{"reaction": "C=CCCC(C=C)B(O)O + [H][H] -> C=CCCC(CC)B(O)O", "type": "hydrogenation of the C=C bond", "heat_of_reaction_kj_per_mol": -114}
{"reaction": "C=CCCC(C=C)B(O)O + BrBr -> C=CCCC(B(O)O)C(Br)CBr", "type": "addition of bromine to the C=C bond", "heat_of_reaction_kj_per_mol": -120}
{"reaction": "C=CCCC(C=C)B(O)O + Br -> C=CCCC(B(O)O)C(C)Br", "type": "addition of hydrogen bromide to the C=C bond", "heat_of_reaction_kj_per_mol": -79}
{"reaction": "C=CCCC(C=C)B(O)O + C=CC=C -> C=CCCC(B(O)O)C1CC=CCC1", "type": "Diels-Alder reaction with 1,3-butadiene", "heat_of_reaction_kj_per_mol": -152}
{"reaction": "CC(C)CC#CCC=O + CN -> CN=CCC#CCC(C)C + O", "type": "imine formation with methylamine", "heat_of_reaction_kj_per_mol": -22}
{"reaction": "CC(C)CC#CCC=O + ClCl -> CC(C)(Cl)CC#CCC=O + Cl", "type": "chlorination of a saturated carbon", "heat_of_reaction_kj_per_mol": -140}
{"reaction": "CC(C)CC#CCC=O + ClCl -> CC(C)C(Cl)C#CCC=O + Cl", "type": "chlorination of a saturated carbon", "heat_of_reaction_kj_per_mol": -115}
{"reaction": "CC(C)CC#CCC=O + [H][H] -> CC(C)CC=CCC=O", "type": "hydrogenation of the C#C bond to C=C", "heat_of_reaction_kj_per_mol": -163}
{"reaction": "CC(C)CC#CCC=O + [H][H] -> CC(C)CC#CCCO", "type": "hydrogenation of the C=O bond", "heat_of_reaction_kj_per_mol": -80}
{"reaction": "CC(C)CC#CCC=O + C -> CCC + CCC#CCC=O", "type": "exchange of groups with methane", "heat_of_reaction_kj_per_mol": 21}
{"reaction": "CC(C)CC#CCC=O + O -> CC(C)CC#CCC(O)O", "type": "hydration of the carbonyl group", "heat_of_reaction_kj_per_mol": -39}
{"reaction": "CC(C)CC#CCC=O + C#N -> CC(C)CC#CCC(O)C#N", "type": "addition of hydrogen cyanide to the carbonyl group", "heat_of_reaction_kj_per_mol": -65}